# Enthalpies of isomers of C13H15NO3 (calculated, gas phase, 298.15 K, ±0.03 eV)

| isomer | enthalpy above the lowest of these (eV) |
| --- | --- |
| COC(C[C@@H]1CO1)(OC)c1ccc(C#N)cc1 | 2.003 |
| COc1ccc(CC(=O)/C=C\NC(C)=O)cc1 | 0.000 |
| CC(C)CC(=O)/C=C/c1ccc([N+](=O)[O-])cc1 | 2.803 |
| O=[N+]([O-])c1ccc(/C=C(\O)CC2CCC2)cc1 | 3.565 |
| COC(Cc1ccc(C#N)cc1)(OC)C(C)=O | 0.861 |